Computed positions (Å) and forces (eV/Å, ±0.009), one bond to hydrogen stretched or pressed. Atoms in the order of the SMILES, hydrogens last

molecule                    bond     relaxed length (Å)  length (Å)  force on H, away from its neighbour (eV/Å)  energy above the relaxed shape (eV)
C=C/C=C(\C(=O)CO)c1cccs1    C1–H15   1.079               1.295       -4.237                                      0.557
O=[N+]([O-])[C@@H]1CC=CCC1  C9–H17   1.090               1.309       -3.914                                      0.527
N#CCC/C(O)=C/[C@@H]1CO1     C4–H14   1.091               1.199       -2.597                                      0.156
C=C(C)C(=N)Cc1ccc(F)cc1     C12–H24  1.079               0.993       3.928                                       0.156

# C=C/C=C(\C(=O)CO)c1cccs1

atom x y z Fx Fy Fz
C1 0.312 1.784 3.620 -1.011 -0.283 3.664
C2 -0.128 0.894 2.718 -0.128 -0.097 0.271
C3 0.254 0.993 1.326 0.043 0.060 -0.043
C4 -0.114 0.183 0.303 0.010 0.011 0.005
C5 -1.016 -0.982 0.523 -0.008 -0.002 -0.013
O6 -1.915 -0.976 1.343 -0.009 -0.001 0.009
C7 -0.757 -2.253 -0.263 0.024 -0.006 0.035
O8 -1.611 -3.276 0.156 0.008 -0.015 -0.013
C9 0.437 0.382 -1.045 -0.015 -0.013 0.044
C10 -0.219 0.328 -2.250 -0.033 -0.004 0.009
C11 0.622 0.621 -3.354 -0.005 0.000 -0.005
C12 1.906 0.887 -2.973 0.035 0.010 -0.016
S13 2.097 0.778 -1.278 0.011 0.006 -0.002
H14 0.957 2.604 3.329 -0.020 0.030 0.184
H15 -0.026 1.701 4.867 1.107 0.277 -4.080
H16 -0.787 0.094 3.020 0.015 0.016 -0.025
H17 0.934 1.804 1.086 0.001 -0.004 -0.003
H18 0.293 -2.530 -0.115 -0.016 0.006 -0.005
H19 -0.885 -2.053 -1.328 -0.001 0.002 -0.022
H20 -2.172 -2.883 0.839 -0.009 0.008 0.009
H21 -1.274 0.114 -2.335 0.014 0.003 -0.002
H22 0.289 0.638 -4.380 0.000 0.000 -0.010
H23 2.748 1.133 -3.599 -0.010 -0.004 0.010

# O=[N+]([O-])[C@@H]1CC=CCC1

atom x y z Fx Fy Fz
O1 1.198 -2.059 1.623 -0.018 0.007 -0.034
N2 0.200 -2.130 0.922 0.038 0.010 0.040
O3 -0.490 -3.128 0.782 -0.021 -0.008 -0.009
C4 -0.202 -0.896 0.169 -0.127 -0.067 0.140
C5 0.845 -0.610 -0.897 0.005 0.038 0.022
C6 0.616 0.746 -1.500 0.004 0.007 -0.020
C7 -0.164 1.676 -0.946 0.042 -0.046 -0.026
C8 -0.878 1.481 0.360 -0.152 -0.028 0.171
C9 -0.342 0.274 1.124 -2.074 -0.766 2.493
H10 -1.157 -1.153 -0.283 -0.007 0.008 -0.005
H11 0.807 -1.377 -1.671 -0.010 -0.001 0.015
H12 1.836 -0.662 -0.440 0.022 0.003 0.003
H13 1.115 0.955 -2.437 -0.001 0.002 0.003
H14 -0.300 2.623 -1.453 -0.004 -0.002 0.016
H15 -1.951 1.369 0.177 0.019 0.001 -0.011
H16 -0.770 2.375 0.974 0.002 -0.006 -0.003
H17 -1.138 -0.037 2.116 2.404 0.905 -2.954
H18 0.639 0.498 1.542 -0.118 -0.057 0.159

# N#CCC/C(O)=C/[C@@H]1CO1

atom x y z Fx Fy Fz
N1 -2.828 0.315 -1.332 0.008 0.000 0.000
C2 -2.132 -0.608 -1.352 -0.011 0.013 0.017
C3 -1.237 -1.765 -1.340 0.077 -0.092 0.018
C4 -0.444 -1.849 -0.028 1.360 -1.852 -0.130
C5 0.411 -0.640 0.165 0.089 -0.118 -0.043
O6 1.304 -0.497 -0.846 -0.004 0.021 0.017
C7 0.277 0.202 1.198 -0.016 -0.012 0.011
C8 1.050 1.447 1.387 0.019 0.019 -0.029
C9 0.878 2.600 0.496 0.014 0.020 0.006
O10 2.040 1.762 0.382 -0.018 -0.004 0.014
H11 -0.550 -1.677 -2.180 -0.004 0.002 -0.008
H12 -1.833 -2.666 -1.482 -0.002 0.001 -0.006
H13 -1.121 -1.958 0.815 0.035 -0.076 0.011
H14 0.255 -2.821 -0.083 -1.514 2.106 0.121
H15 1.801 0.322 -0.676 -0.010 -0.002 -0.007
H16 -0.471 -0.021 1.943 -0.006 -0.002 0.009
H17 1.396 1.653 2.393 -0.006 -0.006 0.008
H18 1.090 3.597 0.857 -0.004 -0.012 -0.002
H19 0.175 2.514 -0.322 -0.007 -0.006 -0.006

# C=C(C)C(=N)Cc1ccc(F)cc1

atom x y z Fx Fy Fz
C1 -1.230 -0.407 3.118 -0.005 0.037 0.015
C2 -0.930 -1.281 2.149 0.011 -0.018 -0.013
C3 -1.111 -2.757 2.334 -0.011 0.010 -0.005
C4 -0.399 -0.836 0.837 -0.011 0.029 0.022
N5 -0.148 -1.736 -0.034 0.011 -0.015 -0.034
C6 -0.191 0.657 0.622 0.023 -0.010 0.001
C7 0.360 1.006 -0.730 -0.048 0.006 0.026
C8 1.733 0.968 -0.969 0.022 0.003 0.008
C9 2.255 1.267 -2.222 0.026 0.007 -0.044
C10 1.378 1.603 -3.237 0.020 -0.028 0.136
F11 1.873 1.898 -4.449 -0.011 0.003 -0.021
C12 0.010 1.649 -3.043 2.308 -0.936 2.816
C13 -0.490 1.346 -1.782 0.068 -0.023 0.059
H14 -1.615 -0.750 4.067 -0.001 0.000 -0.002
H15 -1.104 0.660 2.998 -0.002 -0.019 0.004
H16 -1.511 -2.968 3.324 0.001 -0.002 0.001
H17 -1.784 -3.158 1.579 0.000 -0.001 0.002
H18 -0.163 -3.277 2.209 0.008 -0.007 -0.002
H19 0.210 -1.313 -0.890 -0.006 -0.006 0.015
H20 -1.146 1.162 0.774 -0.003 0.005 0.002
H21 0.479 1.023 1.402 -0.009 -0.004 -0.011
H22 2.407 0.703 -0.164 -0.006 0.001 -0.004
H23 3.318 1.246 -2.416 -0.010 -0.005 0.009
H24 -0.588 1.897 -3.796 -2.378 0.978 -2.969
H25 -1.559 1.379 -1.614 0.007 -0.002 -0.007